## Enthalpies of isomers (computed, gas phase, 298.15 K)

### C13H16FN5O (±0.9 kcal/mol)

isomer: relative enthalpy (kcal/mol)
CNc1c(C(N)=O)cn(CF)c1NCc1cccnc1: 0.0
CC(C)(C)N(C(=O)Nc1[nH]ccc1F)c1cncnc1: 0.1

### C12H16FN (±0.2 kcal/mol)

C/N=C(\Cc1ccc(F)cc1)C(C)C: 0.0
C/N=C(/Cc1ccc(F)cc1)C(C)C: 0.6

### C10H18O (±0.2 kcal/mol)

OC[C@@H]1CC[C@H](C2CCC2)C1: 0.0
OC[C@@H]1CC[C@@H](C2CCC2)C1: 0.1

### C11H16F4O3S (±0.3 kcal/mol)

C[C@@H](CF)[C@@H]1C[C@H](OC(F)(F)F)C[C@H](SC(=O)O)C1: 0.0
C[C@@H](CF)[C@@H]1C[C@@H](OC(F)(F)F)C[C@H](SC(=O)O)C1: 0.2
C[C@@H](CF)[C@@H]1C[C@H](OC(F)(F)F)C[C@@H](SC(=O)O)C1: 0.5
C[C@@H](CF)[C@@H]1C[C@@H](OC(F)(F)F)C[C@@H](SC(=O)O)C1: 0.7

### C7H13NOS (±0.2 kcal/mol)

C1CC[C@@H]2NSC[C@@H]2OC1: 0.0
C1CC[C@@H]2NSC[C@H]2OC1: 2.0

### C18H26N2OS2 (±0.3 kcal/mol)

OC[C@@]1(Cc2cnc3c(c2)SCCC3)NC[C@H]2CCCC[C@@H]2S1: 0.0
OC[C@@]1(Cc2cnc3c(c2)SCCC3)NC[C@@H]2CCCC[C@@H]2S1: 0.7
OC[C@@]1(Cc2cnc3c(c2)SCCC3)NC[C@@H]2CCCC[C@H]2S1: 4.7
OC[C@@]1(Cc2cnc3c(c2)SCCC3)NC[C@H]2CCCC[C@H]2S1: 7.2